Calculated bond strengths (gas phase, 298.15 K, from a machine-learned potential, ±0.02 eV)

FC(F)(F)c1cccc(CCBr)c1:

bond	radicals formed	bond dissociation enthalpy (eV)
C-F	fluorine atom ([F]) + F[C](F)c1cccc(CCBr)c1	5.167
C-C	F[C](F)F + BrCCc1c[c]ccc1	4.782
C-C	FC(F)(F)c1c[c]ccc1 + [CH2]CBr	4.389
C-C	[CH2]c1cccc(C(F)(F)F)c1 + [CH2]Br	3.371
C-Br	[CH2]Cc1cccc(C(F)(F)F)c1 + bromine atom ([Br])	3.091
C-H	FC(F)(F)c1[c]ccc(CCBr)c1 + hydrogen atom ([H])	4.967
C-H	FC(F)(F)c1c[c]cc(CCBr)c1 + hydrogen atom ([H])	4.916
C-H	FC(F)(F)c1cc[c]c(CCBr)c1 + hydrogen atom ([H])	4.906
C-H	FC(F)(F)c1cccc([CH]CBr)c1 + hydrogen atom ([H])	3.782
C-H	FC(F)(F)c1cccc(C[CH]Br)c1 + hydrogen atom ([H])	4.298
C-H	FC(F)(F)c1[c]c(CCBr)ccc1 + hydrogen atom ([H])	4.951

FC(F)(F)c1cccc(CCCl)c1:

bond	radicals formed	bond dissociation enthalpy (eV)
C-F	fluorine atom ([F]) + F[C](F)c1cccc(CCCl)c1	5.167
C-C	F[C](F)F + ClCCc1c[c]ccc1	4.782
C-C	FC(F)(F)c1c[c]ccc1 + [CH2]CCl	4.467
C-C	[CH2]c1cccc(C(F)(F)F)c1 + [CH2]Cl	3.318
C-Cl	[CH2]Cc1cccc(C(F)(F)F)c1 + chlorine atom ([Cl])	3.685
C-H	FC(F)(F)c1[c]ccc(CCCl)c1 + hydrogen atom ([H])	4.966
C-H	FC(F)(F)c1c[c]cc(CCCl)c1 + hydrogen atom ([H])	4.915
C-H	FC(F)(F)c1cc[c]c(CCCl)c1 + hydrogen atom ([H])	4.905
C-H	FC(F)(F)c1cccc([CH]CCl)c1 + hydrogen atom ([H])	3.840
C-H	FC(F)(F)c1cccc(C[CH]Cl)c1 + hydrogen atom ([H])	4.248
C-H	FC(F)(F)c1[c]c(CCCl)ccc1 + hydrogen atom ([H])	4.939

FC(F)(F)c1cccc(CCc2ccccc2)c1:

bond	radicals formed	bond dissociation enthalpy (eV)
C-F	fluorine atom ([F]) + F[C](F)c1cccc(CCc2ccccc2)c1	5.189
C-C	F[C](F)F + [c]1cccc(CCc2ccccc2)c1	4.814
C-C	FC(F)(F)c1c[c]ccc1 + [CH2]Cc1ccccc1	4.567
C-C	[CH2]c1cccc(C(F)(F)F)c1 + benzyl radical ([CH2]c1ccccc1)	2.900
C-C	[CH2]Cc1cccc(C(F)(F)F)c1 + phenyl radical ([c]1ccccc1)	4.526
C-H	FC(F)(F)c1[c]ccc(CCc2ccccc2)c1 + hydrogen atom ([H])	4.957
C-H	FC(F)(F)c1c[c]cc(CCc2ccccc2)c1 + hydrogen atom ([H])	4.903
C-H	FC(F)(F)c1cc[c]c(CCc2ccccc2)c1 + hydrogen atom ([H])	4.892
C-H	FC(F)(F)c1cccc([CH]Cc2ccccc2)c1 + hydrogen atom ([H])	3.885
C-H	FC(F)(F)c1cccc(C[CH]c2ccccc2)c1 + hydrogen atom ([H])	3.903
C-H	FC(F)(F)c1cccc(CCc2[c]cccc2)c1 + hydrogen atom ([H])	4.873
C-H	FC(F)(F)c1cccc(CCc2c[c]ccc2)c1 + hydrogen atom ([H])	4.886
C-H	FC(F)(F)c1cccc(CCc2cc[c]cc2)c1 + hydrogen atom ([H])	4.901
C-H	FC(F)(F)c1[c]c(CCc2ccccc2)ccc1 + hydrogen atom ([H])	4.944